A relaxed molecule: calculated positions (Å); atoms in the order of the SMILES, hydrogens last

## CC#Cc1cc(Cl)[nH]n1

{"atoms": ["C", "C", "C", "C", "C", "C", "Cl", "N", "N", "H", "H", "H", "H", "H"],
 "positions": [[-1.291, -1.011, 3.032], [-0.804, -0.579, 1.727], [-0.418, -0.222, 0.641], [0.078, 0.198, -0.625], [1.433, 0.387, -0.989], [1.367, 0.79, -2.297], [2.587, 1.202, -3.408], [0.063, 0.825, -2.645], [-0.75, 0.466, -1.639], [-0.528, -0.86, 3.794], [-2.176, -0.447, 3.316], [-1.551, -2.068, 3.015], [2.31, 0.248, -0.387], [-0.321, 1.076, -3.538]]}

Bonds of each atom but hydrogen, with their lengths:
C1: C2 1.458, H10 1.089, H11 1.087, H12 1.089
C2: C1 1.458, C3 1.207
C3: C2 1.207, C4 1.423
C4: C3 1.423, C5 1.416, N9 1.336
C5: C4 1.416, C6 1.370, H13 1.073
C6: C5 1.370, Cl7 1.701, N8 1.350
Cl7: C6 1.701
N8: C6 1.350, N9 1.342, H14 1.004
N9: C4 1.336, N8 1.342

Triple bond: C2#C3
Aromatic bonds: C4:C5, C4:N9, C5:C6, C6:N8, N8:N9

Angles: C1–C2–C3 179°, C2–C3–C4 178°, C3–C4–C5 127°, C3–C4–N9 121°, C5–C4–N9 112°, C4–C5–C6 104°, C5–C6–Cl7 131°, C5–C6–N8 107°, Cl7–C6–N8 121°, C6–N8–N9 113°, C4–N9–N8 104°